A distorted molecule: calculated positions (Å) and forces (eV/Å, ±0.009); atoms in the order of the SMILES, hydrogens last

OB(O)CC#CCc1ccccc1

Energy above the relaxed shape: 1.54 eV

{"atoms": ["O", "B", "O", "C", "C", "C", "C", "C", "C", "C", "C", "C", "C", "H", "H", "H", "H", "H", "H", "H", "H", "H", "H", "H"],
 "positions": [[2.48, -0.54, 4.01], [1.85, -0.6, 2.85], [0.77, 0.09, 2.64], [2.61, -1.41, 1.73], [1.9, -1.38, 0.39], [1.2, -1.23, -0.53], [0.3, -1.05, -1.84], [-0.74, -0.06, -1.52], [-2.07, -0.19, -2.04], [-3.02, 0.72, -1.81], [-2.73, 1.96, -1.19], [-1.37, 2.24, -0.77], [-0.42, 1.23, -0.88], [1.94, 0.01, 4.65], [0.44, -0.04, 1.71], [2.71, -2.39, 1.96], [3.58, -0.97, 1.57], [-0.12, -2.02, -1.99], [0.96, -0.78, -2.63], [-2.23, -1.17, -2.58], [-3.95, 0.59, -2.25], [-3.45, 2.79, -1.04], [-1.15, 3.05, -0.25], [0.57, 1.41, -0.56]],
 "forces": [[-0.32, 1.06, 3.19], [2.03, -1.34, -1.46], [-3.1, 1.23, -1.81], [-1.42, 2.78, -2.71], [2.7, -0.1, 4.7], [-3.61, 0.67, -5.84], [1.72, -0.65, 4.01], [-1.46, 3.48, -0.15], [3.63, -3.08, 0.28], [-0.39, 3.33, 0.65], [1.75, 0.31, 0.4], [-2.97, -4.54, -2.01], [-1.27, -2.36, -1.63], [1.07, -0.94, -0.94], [0.33, 0.23, 1.2], [0.68, -3.37, 1.17], [0.48, 0.02, 0.16], [-0.3, -0.58, -0.47], [0.4, 0.28, -0.73], [-0.28, 1.24, 0.51], [-1.72, -0.3, -0.41], [0.25, -0.97, -0.28], [0.84, 3.58, 1.78], [0.98, 0.04, 0.39]]}